Enthalpies of isomers, calculated (gas phase, 298.15 K):

C7H15BrN2O (±0.2 kcal/mol)

isomer: enthalpy above the lowest of these (kcal/mol)
ON[C@@H]1CCCCCN[C@@H]1Br: 3.9
ON[C@@H]1CCCCCN[C@H]1Br: 0.0

C12H10BrNO2 (±0.3 kcal/mol)

O=[N+]([O-])c1ccc(/C=C/C=C\C=C/Br)cc1: 1.8
O=[N+]([O-])c1ccc(/C=C/C=C/C=C/Br)cc1: 0.6
O=[N+]([O-])c1ccc(/C=C/C=C\C=C\Br)cc1: 2.1
O=[N+]([O-])c1ccc(/C=C/C=C/C=C\Br)cc1: 0.0

C15H14F3N3O3 (±1 kcal/mol)

COc1cncc2c(O)nc(C(F)(F)F)c(COC#CN(C)C)c12: 41.7
C#C[C@@]1(NC(=O)c2cc(C#N)n(CO)c2)CCC[C@H]1OC(F)(F)F: 0.0